Conformers (computed, gas phase, atoms numbered as in the SMILES, hydrogens last, machine-learned potential, ±0.004 eV)

C#C[C@@H]1NC[C@@H](C(=O)OC)CC[C@@H]1O:

conformer  shape                                                       relative energy (eV)
1          C5-C6-C7-O8 31°; C6-C7-O9-C10 -176°; C12-C13-O14-H29 -65°   0.000
2          C5-C6-C7-O8 112°; C6-C7-O9-C10 177°; C12-C13-O14-H29 178°   0.021
3          C5-C6-C7-O8 -94°; C6-C7-O9-C10 -178°; C12-C13-O14-H29 -63°  0.048
4          C5-C6-C7-O8 91°; C6-C7-O9-C10 176°; C12-C13-O14-H29 174°    0.059
5          C5-C6-C7-O8 27°; C6-C7-O9-C10 -177°; C12-C13-O14-H29 173°   0.079

C#C[C@@H]1NC[C@H](C(=O)OC)CC[C@H]1O:

conformer  shape                                                                                      relative energy (eV)
1          C5-C6-C7-O8 95°; C6-C7-O9-C10 178°; C12-C13-O14-H29 82°                                    0.000
2          C5-C6-C7-O8 -14°; C6-C7-O9-C10 178°; C12-C13-O14-H29 91°; hydrogen bond O14-H···N4 2.22 Å  0.005
3          C5-C6-C7-O8 -76°; C6-C7-O9-C10 -175°; C12-C13-O14-H29 179°                                 0.005
4          C5-C6-C7-O8 124°; C6-C7-O9-C10 180°; C12-C13-O14-H29 178°                                  0.040

CC(=O)/C=C/C=C/C=C\c1ccc(N)cc1:

conformer  shape                                                                                             relative energy (eV)
1          C1-C2-C4-C5 1°; C4-C5-C6-C7 -179°; C6-C7-C8-C9 176°; C8-C9-C10-C11 145°; C12-C13-N14-H28 -26°     0.000
2          C1-C2-C4-C5 179°; C4-C5-C6-C7 -180°; C6-C7-C8-C9 -175°; C8-C9-C10-C11 37°; C12-C13-N14-H28 -27°   0.011
3          C1-C2-C4-C5 -2°; C4-C5-C6-C7 178°; C6-C7-C8-C9 32°; C8-C9-C10-C11 40°; C12-C13-N14-H28 -157°      0.173
4          C1-C2-C4-C5 179°; C4-C5-C6-C7 -179°; C6-C7-C8-C9 -34°; C8-C9-C10-C11 -41°; C12-C13-N14-H28 -156°  0.186

CC(=O)/C=C/C=C\C=C/c1ccc(N)cc1:

conformer  shape                                                                                            relative energy (eV)
1          C1-C2-C4-C5 1°; C4-C5-C6-C7 -178°; C6-C7-C8-C9 -172°; C8-C9-C10-C11 37°; C12-C13-N14-H28 156°    0.000
2          C1-C2-C4-C5 180°; C4-C5-C6-C7 -179°; C6-C7-C8-C9 -173°; C8-C9-C10-C11 37°; C12-C13-N14-H28 -26°  0.014
3          C1-C2-C4-C5 1°; C4-C5-C6-C7 -169°; C6-C7-C8-C9 46°; C8-C9-C10-C11 -156°; C12-C13-N14-H28 26°     0.045
4          C1-C2-C4-C5 0°; C4-C5-C6-C7 180°; C6-C7-C8-C9 -180°; C8-C9-C10-C11 90°; C12-C13-N14-H28 27°      0.098